## Bond dissociation enthalpies, calculated (isolated molecules, 298.15 K, some bonds left out, from a machine-learned potential, ±0.5 kcal/mol)

### O=C1CC([N+](=O)[O-])N1

{"bond": "C-N", "radicals_formed": "O=C1C[CH]N1 + O=[N+][O-]", "bond_dissociation_enthalpy_kcal_per_mol": 59.4}
{"bond": "C-H", "radicals_formed": "O=C1C[C]([N+](=O)[O-])N1 + hydrogen atom ([H])", "bond_dissociation_enthalpy_kcal_per_mol": 94.5}
{"bond": "C-H", "radicals_formed": "O=C1[CH]C([N+](=O)[O-])N1 + hydrogen atom ([H])", "bond_dissociation_enthalpy_kcal_per_mol": 102.1}
{"bond": "N-H", "radicals_formed": "O=C1CC([N+](=O)[O-])[N]1 + hydrogen atom ([H])", "bond_dissociation_enthalpy_kcal_per_mol": 113.3}

### O=C1CC([SiH3])N1

{"bond": "C-Si", "radicals_formed": "O=C1C[CH]N1 + [SiH3]", "bond_dissociation_enthalpy_kcal_per_mol": 80.7}
{"bond": "C-H", "radicals_formed": "O=C1C[C]([SiH3])N1 + hydrogen atom ([H])", "bond_dissociation_enthalpy_kcal_per_mol": 89.8}
{"bond": "Si-H", "radicals_formed": "O=C1CC([SiH2])N1 + hydrogen atom ([H])", "bond_dissociation_enthalpy_kcal_per_mol": 92.2}
{"bond": "C-H", "radicals_formed": "O=C1[CH]C([SiH3])N1 + hydrogen atom ([H])", "bond_dissociation_enthalpy_kcal_per_mol": 99.4}
{"bond": "N-H", "radicals_formed": "O=C1CC([SiH3])[N]1 + hydrogen atom ([H])", "bond_dissociation_enthalpy_kcal_per_mol": 104.0}

### O=C1CCN1

{"bond": "C-H", "radicals_formed": "O=C1C[CH]N1 + hydrogen atom ([H])", "bond_dissociation_enthalpy_kcal_per_mol": 98.0}
{"bond": "C-H", "radicals_formed": "O=C1[CH]CN1 + hydrogen atom ([H])", "bond_dissociation_enthalpy_kcal_per_mol": 101.1}
{"bond": "N-H", "radicals_formed": "O=C1CC[N]1 + hydrogen atom ([H])", "bond_dissociation_enthalpy_kcal_per_mol": 108.3}

### O=C1NC(Br)C1CO

{"bond": "C-Br", "radicals_formed": "O=C1N[CH]C1CO + bromine atom ([Br])", "bond_dissociation_enthalpy_kcal_per_mol": 70.2}
{"bond": "C-C", "radicals_formed": "O=C1[CH]C(Br)N1 + [CH2]O", "bond_dissociation_enthalpy_kcal_per_mol": 88.7}
{"bond": "C-O", "radicals_formed": "[CH2]C1C(=O)NC1Br + hydroxyl radical ([OH])", "bond_dissociation_enthalpy_kcal_per_mol": 94.9}
{"bond": "C-H", "radicals_formed": "O=C1NC(Br)C1[CH]O + hydrogen atom ([H])", "bond_dissociation_enthalpy_kcal_per_mol": 95.1}
{"bond": "C-H", "radicals_formed": "O=C1N[C](Br)C1CO + hydrogen atom ([H])", "bond_dissociation_enthalpy_kcal_per_mol": 98.1}
{"bond": "C-H", "radicals_formed": "O=C1NC(Br)[C]1CO + hydrogen atom ([H])", "bond_dissociation_enthalpy_kcal_per_mol": 99.5}
{"bond": "O-H", "radicals_formed": "[O]CC1C(=O)NC1Br + hydrogen atom ([H])", "bond_dissociation_enthalpy_kcal_per_mol": 106.9}
{"bond": "N-H", "radicals_formed": "O=C1[N]C(Br)C1CO + hydrogen atom ([H])", "bond_dissociation_enthalpy_kcal_per_mol": 111.0}

### O=C1NC(C2CO2)C1F

{"bond": "C-C", "radicals_formed": "O=C1N[CH]C1F + [CH]1CO1", "bond_dissociation_enthalpy_kcal_per_mol": 95.2}
{"bond": "C-H", "radicals_formed": "O=C1N[C](C2CO2)C1F + hydrogen atom ([H])", "bond_dissociation_enthalpy_kcal_per_mol": 96.1}
{"bond": "C-H", "radicals_formed": "O=C1NC(C2CO2)[C]1F + hydrogen atom ([H])", "bond_dissociation_enthalpy_kcal_per_mol": 99.7}
{"bond": "C-H", "radicals_formed": "O=C1NC([C]2CO2)C1F + hydrogen atom ([H])", "bond_dissociation_enthalpy_kcal_per_mol": 103.4}
{"bond": "C-H", "radicals_formed": "O=C1NC(C2[CH]O2)C1F + hydrogen atom ([H])", "bond_dissociation_enthalpy_kcal_per_mol": 104.7}
{"bond": "N-H", "radicals_formed": "O=C1[N]C(C2CO2)C1F + hydrogen atom ([H])", "bond_dissociation_enthalpy_kcal_per_mol": 109.1}
{"bond": "C-F", "radicals_formed": "O=C1[CH]C(C2CO2)N1 + fluorine atom ([F])", "bond_dissociation_enthalpy_kcal_per_mol": 109.7}

### O=C1NC(CCl)C1S

{"bond": "C-S", "radicals_formed": "O=C1[CH]C(CCl)N1 + sulfanyl radical ([SH])", "bond_dissociation_enthalpy_kcal_per_mol": 74.6}
{"bond": "C-Cl", "radicals_formed": "[CH2]C1NC(=O)C1S + chlorine atom ([Cl])", "bond_dissociation_enthalpy_kcal_per_mol": 83.8}
{"bond": "S-H", "radicals_formed": "O=C1NC(CCl)C1[S] + hydrogen atom ([H])", "bond_dissociation_enthalpy_kcal_per_mol": 86.5}
{"bond": "C-C", "radicals_formed": "O=C1N[CH]C1S + [CH2]Cl", "bond_dissociation_enthalpy_kcal_per_mol": 88.0}
{"bond": "C-H", "radicals_formed": "O=C1NC(CCl)[C]1S + hydrogen atom ([H])", "bond_dissociation_enthalpy_kcal_per_mol": 90.3}
{"bond": "C-H", "radicals_formed": "O=C1N[C](CCl)C1S + hydrogen atom ([H])", "bond_dissociation_enthalpy_kcal_per_mol": 95.6}
{"bond": "C-H", "radicals_formed": "O=C1NC([CH]Cl)C1S + hydrogen atom ([H])", "bond_dissociation_enthalpy_kcal_per_mol": 97.6}

### O=C1NC(CO)C1F

{"bond": "C-C", "radicals_formed": "O=C1N[CH]C1F + [CH2]O", "bond_dissociation_enthalpy_kcal_per_mol": 86.8}
{"bond": "C-O", "radicals_formed": "[CH2]C1NC(=O)C1F + hydroxyl radical ([OH])", "bond_dissociation_enthalpy_kcal_per_mol": 94.0}
{"bond": "C-H", "radicals_formed": "O=C1NC([CH]O)C1F + hydrogen atom ([H])", "bond_dissociation_enthalpy_kcal_per_mol": 94.0}
{"bond": "C-H", "radicals_formed": "O=C1N[C](CO)C1F + hydrogen atom ([H])", "bond_dissociation_enthalpy_kcal_per_mol": 97.6}
{"bond": "C-H", "radicals_formed": "O=C1NC(CO)[C]1F + hydrogen atom ([H])", "bond_dissociation_enthalpy_kcal_per_mol": 98.3}
{"bond": "O-H", "radicals_formed": "[O]CC1NC(=O)C1F + hydrogen atom ([H])", "bond_dissociation_enthalpy_kcal_per_mol": 106.5}
{"bond": "N-H", "radicals_formed": "O=C1[N]C(CO)C1F + hydrogen atom ([H])", "bond_dissociation_enthalpy_kcal_per_mol": 108.4}
{"bond": "C-F", "radicals_formed": "O=C1[CH]C(CO)N1 + fluorine atom ([F])", "bond_dissociation_enthalpy_kcal_per_mol": 109.2}

### O=C1NC(O)C1C(F)F

{"bond": "C-C", "radicals_formed": "O=C1[CH]C(O)N1 + F[CH]F", "bond_dissociation_enthalpy_kcal_per_mol": 94.0}
{"bond": "C-H", "radicals_formed": "O=C1N[C](O)C1C(F)F + hydrogen atom ([H])", "bond_dissociation_enthalpy_kcal_per_mol": 98.4}
{"bond": "C-O", "radicals_formed": "O=C1N[CH]C1C(F)F + hydroxyl radical ([OH])", "bond_dissociation_enthalpy_kcal_per_mol": 99.1}
{"bond": "C-H", "radicals_formed": "O=C1NC(O)C1[C](F)F + hydrogen atom ([H])", "bond_dissociation_enthalpy_kcal_per_mol": 101.4}
{"bond": "C-H", "radicals_formed": "O=C1NC(O)[C]1C(F)F + hydrogen atom ([H])", "bond_dissociation_enthalpy_kcal_per_mol": 102.2}
{"bond": "O-H", "radicals_formed": "[O]C1NC(=O)C1C(F)F + hydrogen atom ([H])", "bond_dissociation_enthalpy_kcal_per_mol": 106.2}
{"bond": "N-H", "radicals_formed": "O=C1[N]C(O)C1C(F)F + hydrogen atom ([H])", "bond_dissociation_enthalpy_kcal_per_mol": 111.7}
{"bond": "C-F", "radicals_formed": "O=C1NC(O)C1[CH]F + fluorine atom ([F])", "bond_dissociation_enthalpy_kcal_per_mol": 118.4}